**Calculated conformers (gas phase, atoms numbered as in the SMILES, hydrogens last, from a machine-learned potential, ±0.4 kJ/mol)**

C#Cc1cccc(C(=O)CCc2ccccc2)c1

conformer: shape | relative energy (kJ/mol)
1: C6-C7-C8-O9 10°; C7-C8-C10-C11 -103°; C8-C10-C11-C12 64°; C10-C11-C12-C13 -91° | 0.0
2: C6-C7-C8-O9 2°; C7-C8-C10-C11 180°; C8-C10-C11-C12 -178°; C10-C11-C12-C13 -88° | 1.3
3: C6-C7-C8-O9 163°; C7-C8-C10-C11 107°; C8-C10-C11-C12 -67°; C10-C11-C12-C13 90° | 1.7
4: C6-C7-C8-O9 -180°; C7-C8-C10-C11 180°; C8-C10-C11-C12 180°; C10-C11-C12-C13 -89° | 2.1
5: C6-C7-C8-O9 -175°; C7-C8-C10-C11 168°; C8-C10-C11-C12 -76°; C10-C11-C12-C13 96° | 2.8

CCO[C@@]12CC[C@@H](C#N)Sc3[nH]nnc3[C@@H]1C[C@](C)(C=O)C2

1: C1-C2-O3-C4 178°; C2-O3-C4-C5 62°; C17-C18-C20-O21 -118° | 0.0
2: C1-C2-O3-C4 174°; C2-O3-C4-C5 57°; C17-C18-C20-O21 126° | 0.5
3: C1-C2-O3-C4 175°; C2-O3-C4-C5 60°; C17-C18-C20-O21 121° | 5.2
4: C1-C2-O3-C4 170°; C2-O3-C4-C5 55°; C17-C18-C20-O21 53° | 5.5

C=C(/C=C/OC)C1CC1

1: C1-C2-C3-C4 176°; C3-C4-O5-C6 0°; C1-C2-C7-C8 -27° | 0.0
2: C1-C2-C3-C4 -177°; C3-C4-O5-C6 -172°; C1-C2-C7-C8 99° | 8.1
3: C1-C2-C3-C4 40°; C3-C4-O5-C6 2°; C1-C2-C7-C8 95° | 9.6
4: C1-C2-C3-C4 37°; C3-C4-O5-C6 2°; C1-C2-C7-C8 -96° | 12.1
5: C1-C2-C3-C4 -39°; C3-C4-O5-C6 160°; C1-C2-C7-C8 -24° | 18.1

C=C(/C=C\OC)C1CC1

1: C1-C2-C3-C4 177°; C3-C4-O5-C6 173°; C1-C2-C7-C8 23° | 0.0
2: C1-C2-C3-C4 6°; C3-C4-O5-C6 178°; C1-C2-C7-C8 26° | 1.9